Computed electron affinities of radicals (isolated molecules, 298.15 K, machine-learned potential, ±0.02 eV)

radical,anion,electron affinity (eV)
Cc1cc(C[NH])no1,Cc1cc(C[NH-])no1,1.108
[C]#CCC1NC(=O)NC1=O,[C-]#CCC1NC(=O)NC1=O,3.615
C#CC[C]1NC(=O)NC1=O,C#CC[c-]1[nH]c(=O)[nH]c1=O,1.814
C#CCC1[N]C(=O)NC1=O,C#CCC1[N-]C(=O)NC1=O,3.345
C#CCC1NC(=O)[N]C1=O,C#CCC1NC(=O)[N-]C1=O,4.149
O=C[C]1CNC1,O=C[C-]1CNC1,1.704
O=CC1C[N]C1,O=CC1C[N-]C1,1.084
O=C([CH]CF)ON=CO,O=C([CH-]CF)ON=CO,2.494
[O]C=NOC(=O)CCF,O=C(CCF)ON=C[O-],3.296
[NH]C(C(=O)NCO)c1ccccc1,[NH-]C(C(=O)NCO)c1ccccc1,1.928
N[C](C(=O)NCO)c1ccccc1,N[C-](C(=O)NCO)c1ccccc1,1.680
NC(C(=O)[N]CO)c1ccccc1,NC(C(=O)[N-]CO)c1ccccc1,3.360
NC(C(=O)NC[O])c1ccccc1,NC(C(=O)NC[O-])c1ccccc1,2.542
[NH]C(=O)c1ccncc1C=O,[NH-]C(=O)c1ccncc1C=O,3.718